Calculated tautomers (isolated molecules, 298.15 K, ±1.7 kJ/mol):

{"tautomer_a": "CCc1cccc(S)c1", "tautomer_b": "CC=C1C=C(S)C=CC1", "delta_h_a_to_b_kj_per_mol": 118.2, "delta_g_a_to_b_kj_per_mol": 115.4}
{"tautomer_a": "CCc1cccc(S)c1", "tautomer_b": "CC=C1C=CC=C(S)C1", "delta_h_a_to_b_kj_per_mol": 112.6, "delta_g_a_to_b_kj_per_mol": 109.9}
{"tautomer_a": "CCc1cccc(S)c1", "tautomer_b": "CCC1=CC(=S)C=CC1", "delta_h_a_to_b_kj_per_mol": 84.7, "delta_g_a_to_b_kj_per_mol": 87.4}
{"tautomer_a": "CCc1cccc(S)c1", "tautomer_b": "CCC1=CC(=S)CC=C1", "delta_h_a_to_b_kj_per_mol": 98.0, "delta_g_a_to_b_kj_per_mol": 98.6}
{"tautomer_a": "CCc1cocc1O", "tautomer_b": "CCC1=COCC1=O", "delta_h_a_to_b_kj_per_mol": -25.8, "delta_g_a_to_b_kj_per_mol": -25.9}